Computed positions (bohr), a relaxed molecule. Atoms in the order of the SMILES, hydrogens last

Positions:
C1 -3.846 -5.891 2.386
C2 -2.942 -4.005 0.458
O3 -1.196 -4.508 -0.950
C4 -4.350 -1.528 0.373
C5 -3.520 0.337 -1.657
C6 -1.453 2.156 -0.821
O7 -2.394 3.454 1.333
C8 1.072 0.878 -0.201
O9 1.995 -0.536 -2.267
P10 3.415 3.291 0.808
C11 4.526 4.381 -2.284
C12 6.015 1.178 1.676
H13 -2.618 -7.533 2.393
H14 -5.773 -6.467 1.933
H15 -3.894 -5.028 4.255
H16 -4.227 -0.658 2.241
H17 -6.346 -2.013 0.138
H18 -5.140 1.491 -2.190
H19 -2.897 -0.664 -3.345
H20 -1.128 3.480 -2.380
H21 -1.026 4.439 2.024
H22 0.786 -0.333 1.463
H23 1.046 -2.101 -2.288
H24 3.056 5.473 -3.219
H25 6.146 5.620 -1.997
H26 5.061 2.798 -3.482
H27 7.721 2.288 1.971
H28 6.348 -0.213 0.195
H29 5.568 0.215 3.437

SMILES: CC(=O)CC[C@@H](O)[C@@H](O)P(C)C